# Acidities, computed (isolated molecules, 298.15 K, machine-learned potential, ±0.02 eV)

## OC(CS)CBr

{"ion_formed": "OC(C[S-])CBr", "atom": "S", "deprotonation_enthalpy_ev": 14.660}

## C1NCC2CCSC2N1

{"ion_formed": "C1[N-]CC2CCSC2N1", "atom": "N", "deprotonation_enthalpy_ev": 16.479}

## C=CC(C=O)C(=O)OC

{"ion_formed": "C=C[C-](C=O)C(=O)OC", "atom": "C", "deprotonation_enthalpy_ev": 14.293}

## CSCNCC#N

{"ion_formed": "CSCN[CH-]C#N", "atom": "C", "deprotonation_enthalpy_ev": 15.981}

## O=[N+]([O-])CSCF

{"ion_formed": "O=[N+]([O-])[CH-]SCF", "atom": "C", "deprotonation_enthalpy_ev": 14.803}

## NC(=O)C1(F)CCOC1

{"ion_formed": "[NH-]C(=O)C1(F)CCOC1", "atom": "N", "deprotonation_enthalpy_ev": 15.366}

## CCc1cc(S)on1

{"ion_formed": "CCc1cc([S-])on1", "atom": "S", "deprotonation_enthalpy_ev": 14.218}